Geometry and vibrations (calculated, gas phase, Å, at the energy minimum):

**NCc1cncc(N)c1, C6H9N3**

Frequencies (harmonic, cm-1): 48, 146, 219, 235, 272, 278, 364, 427, 466, 529, 552, 608, 650, 721, 737, 850, 889, 923, 937, 965, 1019, 1039, 1071, 1109, 1175, 1192, 1204, 1272, 1309, 1337, 1360, 1428, 1481, 1509, 1520, 1626, 1646, 1659, 1667, 3000, 3057, 3147, 3164, 3182, 3502, 3565, 3591, 3668
Zero-point energy: 94.8 kcal/mol
Entropy at 298.15 K (vibrations below 60 cm^-1 counted as 60): 376.4 J/(mol K)
Rotational constants (GHz): 2.852, 1.246, 0.897

18
C6H9N3
N -2.3860 -1.0550 -0.7815
C -1.7139 0.1735 -1.2024
C -0.4932 0.4302 -0.3610
C -0.1987 1.7103 0.0963
N 0.8840 2.0023 0.8224
C 1.7122 1.0077 1.1224
C 1.5108 -0.3183 0.7240
N 2.3858 -1.3245 1.1349
C 0.3790 -0.6012 -0.0321
H -2.7453 -0.9460 0.1582
H -3.1782 -1.2426 -1.3806
H -1.4100 0.0382 -2.2422
H -2.3510 1.0635 -1.1702
H -0.8628 2.5362 -0.1290
H 2.5823 1.2641 1.7173
H 3.3145 -1.0021 1.3508
H 2.4097 -2.1245 0.5250
H 0.1607 -1.6120 -0.3523

**NCc1cncc(O)c1, C6H8N2O**

Frequencies (harmonic, cm-1): 46, 149, 225, 238, 272, 344, 376, 441, 469, 539, 553, 618, 718, 732, 847, 885, 929, 943, 966, 1017, 1040, 1072, 1166, 1181, 1193, 1211, 1284, 1308, 1332, 1357, 1427, 1475, 1512, 1526, 1626, 1655, 1662, 3000, 3061, 3140, 3167, 3211, 3505, 3596, 3836
Zero-point energy: 87.0 kcal/mol
Entropy at 298.15 K (vibrations below 60 cm^-1 counted as 60): 372.4 J/(mol K)
Rotational constants (GHz): 2.870, 1.247, 0.897

17
C6H8N2O
N -1.4740 0.9267 1.9768
C -0.3434 1.4754 1.2319
C 0.1866 0.4712 0.2439
C 1.5572 0.3287 0.0393
N 2.0916 -0.5200 -0.8405
C 1.2564 -1.2722 -1.5533
C -0.1281 -1.2112 -1.4142
O -0.9716 -1.9933 -2.1434
C -0.6753 -0.3255 -0.4998
H -1.8762 1.6352 2.5746
H -1.1627 0.1735 2.5765
H 0.4854 1.8130 1.8630
H -0.7049 2.3503 0.6887
H 2.2561 0.9239 0.6141
H 1.7025 -1.9612 -2.2636
H -0.4542 -2.5479 -2.7319
H -1.7453 -0.2667 -0.3619

**Nc1cncc(Br)c1, C5H5BrN2**

Frequencies (harmonic, cm-1): 162, 198, 219, 278, 313, 401, 452, 540, 550, 616, 677, 710, 876, 898, 903, 934, 1030, 1100, 1118, 1192, 1267, 1301, 1353, 1471, 1489, 1608, 1632, 1668, 3156, 3195, 3201, 3571, 3674
Zero-point energy: 59.7 kcal/mol
Entropy at 298.15 K (vibrations below 60 cm^-1 counted as 60): 357.1 J/(mol K)
Rotational constants (GHz): 3.440, 0.772, 0.631

13
C5H5BrN2
N -1.4906 1.1268 1.1978
C -0.4944 0.5032 0.4547
C 0.7130 1.1563 0.1840
N 1.7263 0.5988 -0.4703
C 1.5945 -0.6584 -0.8958
C 0.4300 -1.3793 -0.6707
Br 0.2962 -3.1505 -1.3036
C -0.6328 -0.8094 0.0088
H -1.4679 2.1322 1.1686
H -2.4189 0.7705 1.0448
H 0.8571 2.1770 0.5195
H 2.4270 -1.0972 -1.4266
H -1.5396 -1.3699 0.1888

**Nc1cncc(C(=O)O)c1, C6H6N2O2**

Frequencies (harmonic, cm-1): 58, 152, 184, 221, 281, 348, 392, 433, 501, 508, 563, 598, 622, 643, 713, 734, 786, 907, 934, 953, 960, 1038, 1102, 1125, 1191, 1207, 1289, 1308, 1359, 1399, 1475, 1516, 1622, 1649, 1671, 1798, 3150, 3193, 3214, 3572, 3676, 3777
Zero-point energy: 75.5 kcal/mol
Entropy at 298.15 K (vibrations below 60 cm^-1 counted as 60): 380.1 J/(mol K)
Rotational constants (GHz): 2.761, 0.960, 0.713

16
C6H6N2O2
N 2.0942 -1.0441 1.5808
C 1.2532 -0.6221 0.5568
C 1.6597 -0.7050 -0.7816
N 0.9404 -0.2712 -1.8116
C -0.2464 0.2839 -1.5544
C -0.7411 0.4134 -0.2598
C -2.0581 1.0284 0.0294
O -2.5320 1.1399 1.1320
O -2.6899 1.4629 -1.0781
C 0.0162 -0.0452 0.8120
H 1.6272 -1.2834 2.4390
H 2.7660 -1.7436 1.3135
H 2.6210 -1.1474 -1.0200
H -0.8181 0.6320 -2.4014
H -3.5232 1.8437 -0.7744
H -0.3690 0.0578 1.8177

**Nc1cncc(C(F)(F)F)c1, C6H5F3N2**

Frequencies (harmonic, cm-1): 2, 125, 170, 217, 279, 313, 327, 356, 432, 469, 522, 548, 592, 595, 656, 668, 724, 757, 897, 917, 936, 951, 1036, 1098, 1111, 1183, 1188, 1218, 1282, 1290, 1362, 1380, 1484, 1520, 1629, 1654, 1672, 3155, 3197, 3202, 3575, 3679
Zero-point energy: 69.1 kcal/mol
Entropy at 298.15 K (vibrations below 60 cm^-1 counted as 60): 395.0 J/(mol K)
Rotational constants (GHz): 2.171, 0.751, 0.618

16
C6H5F3N2
N 0.5053 0.4934 2.6280
C 0.0226 0.0415 1.4064
C -1.0818 -0.8168 1.3460
N -1.6294 -1.2501 0.2157
C -1.0964 -0.8382 -0.9359
C -0.0024 0.0165 -0.9797
C 0.5244 0.4886 -2.3008
F -0.1485 1.5589 -2.7451
F 1.8122 0.8442 -2.2265
F 0.4225 -0.4531 -3.2426
C 0.5684 0.4682 0.2002
H 0.3044 -0.1066 3.4098
H 1.4656 0.7921 2.6223
H -1.5372 -1.1659 2.2659
H -1.5513 -1.2050 -1.8447
H 1.4215 1.1322 0.1810

**Nc1cncc(C=O)c1, C6H6N2O**

Frequencies (harmonic, cm-1): 113, 181, 200, 249, 290, 378, 450, 453, 529, 549, 606, 662, 713, 763, 889, 928, 948, 1001, 1020, 1038, 1104, 1178, 1200, 1295, 1315, 1361, 1419, 1476, 1515, 1625, 1645, 1670, 1753, 2946, 3150, 3171, 3187, 3574, 3678
Zero-point energy: 71.8 kcal/mol
Entropy at 298.15 K (vibrations below 60 cm^-1 counted as 60): 360.3 J/(mol K)
Rotational constants (GHz): 3.029, 1.305, 0.913

15
C6H6N2O
N 2.5347 -0.4354 0.0876
C 1.1521 -0.3900 0.2154
C 0.4851 -1.3184 1.0327
N -0.8336 -1.3888 1.1695
C -1.5693 -0.5143 0.4767
C -1.0104 0.4446 -0.3585
C -1.8885 1.3814 -1.0868
O -1.4858 2.2553 -1.8208
C 0.3732 0.5116 -0.4949
H 2.9609 0.4239 -0.2151
H 3.0207 -0.8416 0.8688
H 1.0656 -2.0392 1.5984
H -2.6438 -0.5823 0.5952
H -2.9695 1.2370 -0.9193
H 0.8086 1.2562 -1.1487